# Reaction enthalpies from bond strengths, calculated (gas phase, 298.15 K, bond dissociation enthalpies in kJ/mol, machine-learned potential, ±1.9 kJ/mol)

C=CCC(CF)=NO + [H][H] -> CF + C=CCC=NO
Broken: C-C in C=CCC(CF)=NO 407.5, H-H in [H][H] 435.4
Formed: C-H in CF 422.7, C-H in C=CCC=NO 437.9
ΔH = 842.9 - 860.6 = -17.7 kJ/mol